Calculated positions (Å), molecules relaxed and distorted. Atoms in the order of the SMILES, hydrogens last

# CC(=O)N[C@H]1C=C(c2ccc(F)cc2)C1

471.2 kJ/mol higher:
| atom | x (Å) | y (Å) | z (Å) |
| --- | --- | --- | --- |
| C1 | -1.089 | -2.526 | 4.267 |
| C2 | -0.288 | -2.604 | 2.966 |
| O3 | 0.645 | -3.289 | 2.740 |
| N4 | -0.755 | -1.736 | 2.066 |
| C5 | -0.103 | -1.508 | 0.630 |
| C6 | -1.055 | -0.832 | -0.537 |
| C7 | 0.040 | -0.047 | -0.666 |
| C8 | 0.296 | 1.045 | -1.598 |
| C9 | -0.745 | 1.467 | -2.510 |
| C10 | -0.516 | 2.462 | -3.334 |
| C11 | 0.583 | 3.243 | -3.319 |
| F12 | 0.917 | 4.195 | -4.226 |
| C13 | 1.569 | 2.865 | -2.403 |
| C14 | 1.446 | 1.885 | -1.423 |
| C15 | 1.057 | -0.447 | 0.385 |
| H16 | -1.396 | -3.531 | 4.417 |
| H17 | -1.748 | -1.836 | 4.244 |
| H18 | -0.373 | -2.109 | 4.936 |
| H19 | -1.490 | -1.117 | 1.949 |
| H20 | 0.086 | -2.669 | 0.256 |
| H21 | -1.895 | -1.090 | -0.995 |
| H22 | -1.605 | 0.824 | -2.479 |
| H23 | -1.276 | 2.792 | -4.158 |
| H24 | 2.648 | 3.570 | -2.283 |
| H25 | 2.078 | 1.555 | -0.696 |
| H26 | 1.081 | -0.047 | 1.273 |
| H27 | 1.871 | -1.016 | 0.070 |

Relaxed:
| atom | x (Å) | y (Å) | z (Å) |
| --- | --- | --- | --- |
| C1 | -0.999 | -2.478 | 4.223 |
| C2 | -0.275 | -2.515 | 2.900 |
| O3 | 0.716 | -3.203 | 2.723 |
| N4 | -0.806 | -1.748 | 1.910 |
| C5 | -0.170 | -1.654 | 0.619 |
| C6 | -0.942 | -0.899 | -0.434 |
| C7 | 0.035 | 0.010 | -0.633 |
| C8 | 0.236 | 1.122 | -1.549 |
| C9 | -0.734 | 1.462 | -2.500 |
| C10 | -0.537 | 2.524 | -3.369 |
| C11 | 0.645 | 3.242 | -3.278 |
| F12 | 0.841 | 4.269 | -4.119 |
| C13 | 1.628 | 2.937 | -2.356 |
| C14 | 1.413 | 1.870 | -1.489 |
| C15 | 0.945 | -0.571 | 0.434 |
| H16 | -1.327 | -3.486 | 4.463 |
| H17 | -1.859 | -1.812 | 4.222 |
| H18 | -0.299 | -2.164 | 4.993 |
| H19 | -1.545 | -1.107 | 2.128 |
| H20 | 0.166 | -2.650 | 0.335 |
| H21 | -1.907 | -1.078 | -0.888 |
| H22 | -1.648 | 0.889 | -2.558 |
| H23 | -1.274 | 2.799 | -4.107 |
| H24 | 2.533 | 3.523 | -2.322 |
| H25 | 2.168 | 1.615 | -0.759 |
| H26 | 1.087 | 0.052 | 1.317 |
| H27 | 1.907 | -0.950 | 0.093 |

# CC(=O)N[C@@H]1C=C[C@H](N)C=C1

675.5 kJ/mol higher:
| atom | x (Å) | y (Å) | z (Å) |
| --- | --- | --- | --- |
| C1 | -3.406 | -1.357 | -0.989 |
| C2 | -2.483 | -0.641 | -1.407 |
| O3 | -2.435 | 0.134 | -2.203 |
| N4 | -1.365 | -0.773 | -0.682 |
| C5 | -0.045 | 0.153 | -0.978 |
| C6 | 1.191 | -0.630 | -0.770 |
| C7 | 2.173 | -0.140 | 0.169 |
| C8 | 2.204 | 1.021 | 0.941 |
| N9 | 2.313 | 0.902 | 2.659 |
| C10 | 0.842 | 1.664 | 1.023 |
| C11 | 0.064 | 1.302 | -0.062 |
| H12 | -3.069 | -2.100 | -0.253 |
| H13 | -4.083 | -0.857 | -0.478 |
| H14 | -3.767 | -1.954 | -1.806 |
| H15 | -1.092 | -1.281 | 0.181 |
| H16 | -0.070 | 0.280 | -1.978 |
| H17 | 1.500 | -1.508 | -1.354 |
| H18 | 3.299 | -0.779 | 0.244 |
| H19 | 2.917 | 1.752 | 0.724 |
| H20 | 3.396 | 0.477 | 2.620 |
| H21 | 1.748 | 0.046 | 2.970 |
| H22 | 0.746 | 2.647 | 1.569 |
| H23 | -0.966 | 1.894 | 0.046 |

Relaxed:
| atom | x (Å) | y (Å) | z (Å) |
| --- | --- | --- | --- |
| C1 | -3.408 | -1.506 | -0.950 |
| C2 | -2.272 | -0.608 | -1.370 |
| O3 | -2.376 | 0.179 | -2.294 |
| N4 | -1.123 | -0.740 | -0.650 |
| C5 | 0.011 | 0.155 | -0.848 |
| C6 | 1.288 | -0.604 | -0.660 |
| C7 | 2.263 | -0.207 | 0.156 |
| C8 | 2.203 | 1.032 | 1.004 |
| N9 | 2.467 | 0.782 | 2.428 |
| C10 | 0.886 | 1.735 | 0.879 |
| C11 | -0.087 | 1.349 | 0.055 |
| H12 | -3.101 | -2.289 | -0.261 |
| H13 | -4.175 | -0.895 | -0.477 |
| H14 | -3.841 | -1.953 | -1.841 |
| H15 | -1.139 | -1.295 | 0.188 |
| H16 | -0.079 | 0.484 | -1.886 |
| H17 | 1.390 | -1.517 | -1.234 |
| H18 | 3.166 | -0.802 | 0.240 |
| H19 | 2.989 | 1.718 | 0.673 |
| H20 | 3.394 | 0.393 | 2.549 |
| H21 | 1.812 | 0.090 | 2.772 |
| H22 | 0.753 | 2.597 | 1.519 |
| H23 | -1.018 | 1.901 | 0.006 |